Reaction energies (calculated, isolated molecules, 298.15 K, machine-learned potential, ±3 kJ/mol)

| reaction | type | ΔH (kJ/mol) | Gibbs energy of reaction (kJ/mol) | log10 K |
| --- | --- | --- | --- | --- |
| C#CN1CCC(c2ccccc2)C1 + [H][H] = C=CN1CCC(c2ccccc2)C1 | hydrogenation of the C#C bond to C=C | -197.0 | -160.2 | 28.1 |
| C#CN1CCC(c2ccccc2)C1 + ClCl = C#CN1CCC(c2ccc(Cl)cc2)C1 + Cl | chlorination of the aromatic ring | -121.5 | -120.8 | 21.2 |
| C#CN1CCC(c2ccccc2)C1 + ClCl = C#CN1CCC(c2ccccc2)C1Cl + Cl | chlorination of a saturated carbon | -140.7 | -139.9 | 24.5 |
| C#CN1CCC(c2ccccc2)C1 + O[N+](=O)[O-] = C#CN1CCC(c2cccc([N+](=O)[O-])c2)C1 + O | nitration of the aromatic ring with nitric acid | -128.8 | -121.6 | 21.3 |
| C#CN1CCC(c2ccccc2)C1 + O[N+](=O)[O-] = C#CN1CCC(c2ccc([N+](=O)[O-])cc2)C1 + O | nitration of the aromatic ring with nitric acid | -128.8 | -122.6 | 21.5 |
| C#CN1CCC(c2ccccc2)C1 + ClCl = C#CN1CCC(c2cccc(Cl)c2)C1 + Cl | chlorination of the aromatic ring | -122.6 | -120.2 | 21.1 |
| C#CN1CCC(c2ccccc2)C1 + ClCl = C#CN1CC(Cl)C(c2ccccc2)C1 + Cl | chlorination of a saturated carbon | -126.1 | -123.6 | 21.6 |
| C#CN1CCCC1 + ClCl = C#CN1CCC(Cl)C1 + Cl | chlorination of a saturated carbon | -126.3 | -122.4 | 21.4 |
| C#CN1CCCC1 + [H][H] = C=CN1CCCC1 | hydrogenation of the C#C bond to C=C | -197.7 | -158.8 | 27.8 |
| C#CN1CCCC1 + ClCl = C#CN1CCCC1Cl + Cl | chlorination of a saturated carbon | -144.4 | -141.8 | 24.8 |